Computed vibrations (gas phase, harmonic)

**c1ccc(CN[C@H]2CCCCC[C@@H]3CCN[C@@H]32)cc1, C17H26N2**

Harmonic vibrations (cm^-1): 14, 28, 42, 51, 85, 118, 140, 182, 210, 233, 233, 277, 294, 296, 337, 354, 386, 410, 432, 448, 466, 492, 506, 563, 608, 628, 644, 693, 710, 740, 747, 763, 796, 830, 844, 859, 863, 875, 899, 913, 922, 942, 948, 954, 987, 996, 998, 1005, 1014, 1018, 1020, 1049, 1052, 1083, 1084, 1101, 1116, 1121, 1135, 1144, 1157, 1167, 1174, 1195, 1199, 1215, 1222, 1227, 1241, 1262, 1278, 1286, 1296, 1302, 1314, 1326, 1334, 1340, 1354, 1355, 1366, 1371, 1374, 1383, 1390, 1396, 1401, 1410, 1426, 1465, 1484, 1485, 1487, 1489, 1490, 1497, 1505, 1508, 1515, 1515, 1531, 1633, 1651, 2964, 3000, 3004, 3016, 3020, 3027, 3036, 3038, 3044, 3047, 3050, 3056, 3058, 3066, 3072, 3082, 3087, 3096, 3116, 3163, 3167, 3183, 3193, 3205, 3453, 3504
Zero-point energy: 11.125 eV
Entropy at 298.15 K (vibrations below 60 cm^-1 counted as 60): 549.0 J/(mol K)
Rotational constants (GHz): 0.511, 0.287, 0.248

**CP(C)CC[C@H](Br)OC(F)(F)F, C6H11BrF3OP**

Harmonic vibrations (cm^-1): 27, 33, 35, 64, 84, 145, 156, 189, 199, 210, 234, 248, 271, 306, 397, 426, 443, 473, 601, 630, 652, 683, 706, 722, 734, 802, 823, 850, 884, 928, 963, 972, 998, 1070, 1124, 1174, 1192, 1212, 1255, 1273, 1306, 1318, 1322, 1334, 1374, 1429, 1460, 1467, 1472, 1477, 1481, 1488, 3022, 3026, 3028, 3059, 3087, 3108, 3112, 3114, 3125, 3130, 3132
Zero-point energy: 4.653 eV
Entropy at 298.15 K (vibrations below 60 cm^-1 counted as 60): 513.4 J/(mol K)
Rotational constants (GHz): 0.687, 0.379, 0.270

**N[C@]1(/C=N\O)CCc2nc(C(=O)OC(F)(F)F)ncc2[C@@H]1O, C11H11F3N4O4**

Harmonic vibrations (cm^-1): 3, 28, 54, 65, 82, 97, 110, 143, 158, 177, 212, 222, 239, 255, 282, 294, 314, 338, 360, 380, 414, 424, 442, 452, 458, 489, 520, 538, 561, 579, 598, 604, 625, 645, 680, 722, 730, 770, 802, 811, 841, 861, 872, 878, 886, 907, 931, 947, 984, 999, 1023, 1052, 1103, 1141, 1148, 1164, 1195, 1219, 1229, 1242, 1252, 1263, 1290, 1291, 1310, 1317, 1323, 1344, 1350, 1363, 1382, 1404, 1433, 1450, 1462, 1479, 1499, 1597, 1620, 1658, 1709, 1852, 3033, 3038, 3044, 3101, 3121, 3181, 3198, 3504, 3595, 3680, 3841
Zero-point energy: 6.465 eV
Entropy at 298.15 K (vibrations below 60 cm^-1 counted as 60): 592.6 J/(mol K)
Rotational constants (GHz): 0.987, 0.104, 0.098